# Isomers (calculated, isolated molecules, 298.15 K)

## C13H16BrN (±1 kJ/mol)

isomer                                ΔH relative to the lowest isomer listed (kJ/mol)
C=C[C@@H](Br)C[C@H](C=C)c1ccc(N)cc1   1.9
C=C[C@@H](Br)C[C@@H](C=C)c1ccc(N)cc1  0.0

## C12H13FOS (±1 kJ/mol)

isomer                        ΔH relative to the lowest isomer listed (kJ/mol)
C=C[C@@H](CF)S/C=C/Oc1ccccc1  1.8
C=C[C@@H](CF)S/C=C\Oc1ccccc1  0.0

## C18H29N3O2 (±1.4 kJ/mol)

isomer                                                             ΔH relative to the lowest isomer listed (kJ/mol)
CC[C@@H](c1cc(C)n[nH]1)[C@@H](O)CC(=O)[C@H]1C[C@@H]2CCCN[C@H]2C1   22.0
CC[C@@H](c1cc(C)n[nH]1)[C@H](O)CC(=O)[C@@H]1C[C@@H]2CCCN[C@@H]2C1  9.1
CC[C@@H](c1cc(C)n[nH]1)[C@@H](O)CC(=O)[C@@H]1C[C@H]2CCCN[C@@H]2C1  4.1
CC[C@@H](c1cc(C)n[nH]1)[C@@H](O)CC(=O)[C@@H]1C[C@@H]2CCCN[C@H]2C1  0.0

## C14H15N5O4S (±1.4 kJ/mol)

isomer                                              ΔH relative to the lowest isomer listed (kJ/mol)
CCOc1c(C(=O)[C@@H](C#N)[C@@H](C)Oc2cc(N)ns2)cnnc1O  4.8
CCOc1c(C(=O)[C@@H](C#N)[C@H](C)Oc2cc(N)ns2)cnnc1O   0.0

## C10H17F3N2O2 (±3 kJ/mol)

isomer                                 ΔH relative to the lowest isomer listed (kJ/mol)
C=CON[C@@H]1CN(C)CCC[C@H]1OC(F)(F)F    342.0
CC(C)NC(=O)[C@@H]1CCCN[C@H]1OC(F)(F)F  0.0

## C16H17N2OP (±4 kJ/mol)

isomer                              ΔH relative to the lowest isomer listed (kJ/mol)
C=CC[P@@](C)c1ccccc1C(=O)Cc1ccncn1  37.2
CP(C)n1cc(OCc2ccc3ccccc3c2)cn1      0.0

## C10H10FNO (±2 kJ/mol)

isomer                        ΔH relative to the lowest isomer listed (kJ/mol)
CO/N=C/C=C/c1ccc(F)cc1        236.7
COc1ccc(/N=C/C=C/F)cc1        162.2
CO/C=C/C=N/c1ccc(F)cc1        145.4
FC/N=C/C=C/Oc1ccccc1          144.3
O=C[C@@H](/C=C/CF)c1ccncc1    132.5
O=C(/C=C/CF)Cc1ccncc1         99.0
N[C@@H](C=O)/C=C/c1ccc(F)cc1  98.0
O=C(/C=C/c1ccncc1)CCF         85.8
N/C=C\[C@@H](C=O)c1ccc(F)cc1  83.2
NCC(=O)/C=C/c1ccc(F)cc1       69.0
Nc1ccc(CC(=O)/C=C/F)cc1       67.6
NC(=O)C/C=C/c1ccc(F)cc1       0.0

## C8H15NOS (±0.9 kJ/mol)

isomer                          ΔH relative to the lowest isomer listed (kJ/mol)
OCC[C@@H]1CS[C@H]2NCC[C@H]12    50.7
OCC[C@@H]1CS[C@@H]2NCC[C@@H]12  45.7
OCC[C@@H]1CS[C@H]2NCC[C@@H]12   5.2
OCC[C@@H]1CS[C@@H]2NCC[C@H]12   0.0